## Electron affinities of radicals (computed, isolated molecules, 298.15 K, ±0.6 kcal/mol)

radical                              anion                                 electron affinity (kcal/mol)
CC(C)(C)O[CH]C(=O)Nc1ncon1           CC(C)(C)O[CH-]C(=O)Nc1ncon1           39.8
CC(C)(C)OCC(=O)[N]c1ncon1            CC(C)(C)OCC(=O)[N-]c1ncon1            76.8
[NH]C(=O)CNS(=O)(=O)c1cccc(C2CC2)c1  [NH-]C(=O)CNS(=O)(=O)c1cccc(C2CC2)c1  85.1
NC(=O)[CH]NS(=O)(=O)c1cccc(C2CC2)c1  NC(=O)[CH-]NS(=O)(=O)c1cccc(C2CC2)c1  48.1
NC(=O)C[N]S(=O)(=O)c1cccc(C2CC2)c1   NC(=O)C[N-]S(=O)(=O)c1cccc(C2CC2)c1   82.4